**Computed isomers (isolated molecules, 298.15 K)**

**C7H15N (±0.4 kcal/mol)**

isomer: enthalpy above the lowest of these (kcal/mol)
- CC[C@H]1CCCCN1: 0.0
- C[C@H]1CCC[C@@H]1CN: 0.8
- CC(C)[C@H]1CCNC1: 5.6
- CC(C)(C)C/C=C\N: 6.8
- C[C@H](CN)CC1CC1: 22.4

**C9H21NP2 (±0.2 kcal/mol)**

- CP(C)[C@H]1CCCN[C@@H]1P(C)C: 0.0
- CP(C)[C@H]1CCCN[C@H]1P(C)C: 1.1

**C5H6N4O3 (±0.5 kcal/mol)**

- Nc1nn[nH]c1C(=O)CC(=O)O: 0.0
- C[C@H](C=O)n1nnnc1C(=O)O: 24.0
- N[C@H]1O[C@@H]1NC(=O)c1ncno1: 41.3
- CC(=O)N(/C=N/O)c1nnco1: 51.8
- O=CNNc1nocc1/C=N/O: 83.0
- NCOc1nnccc1[N+](=O)[O-]: 92.1